# Calculated proton affinities (isolated molecules, 298.15 K, machine-learned potential, ±0.5 kcal/mol)

## O=C(O)OC[N+](=O)[O-]

ion formed: atom; proton affinity (kcal/mol)
O=[N+]([O-])COC(O)=[OH+]: O; 179.7
O=C([OH2+])OC[N+](=O)[O-]: O; 154.8

## O=C(O)OC[SiH3]

OC(=[OH+])OC[SiH3]: O; 193.1
O=C(O)[OH+]C[SiH3]: O; 171.9
O=C([OH2+])OC[SiH3]: O; 167.4

## C#CCCOC(=O)OC

C#CCCOC(=[OH+])OC: O; 200.7
C#CCC[OH+]C(=O)OC: O; 182.7
C#CCCOC(=O)[OH+]C: O; 177.3

## C=C(C)COC(=O)OC

C=C(C)COC(=[OH+])OC: O; 201.7
C=C(C)C[OH+]C(=O)OC: O; 181.9
C=C(C)COC(=O)[OH+]C: O; 179.2

## C=CCOC(=O)OCN

C=CCOC(=O)OC[NH3+]: N; 213.5
C=CCOC(=[OH+])OCN: O; 208.0

## CCCOC(=O)OC

CCCOC(=[OH+])OC: O; 201.2
CCC[OH+]C(=O)OC: O; 180.5
CCCOC(=O)[OH+]C: O; 178.5

## CCCOC(=O)OCO

CCCOC(=[OH+])OCO: O; 199.3
CCC[OH+]C(=O)OCO: O; 179.1

## CCOC(=O)OC

CCOC(=[OH+])OC: O; 200.7
CC[OH+]C(=O)OC: O; 179.4
CCOC(=O)[OH+]C: O; 177.9